Geometry, computed (isolated molecules, Å, at the energy minimum):

**N#CCCOCOCC=O, C6H9NO3**

Rotational constants (GHz): 2.292, 0.771, 0.632

19
C6H9NO3
N 0.7423 -1.8535 2.2806
C -0.2646 -1.8933 1.7145
C -1.5143 -1.9190 0.9541
C -1.3771 -1.1112 -0.3245
O -1.1361 0.2296 0.0520
C -0.5751 1.0012 -0.9773
O 0.7187 0.5794 -1.3106
C 1.6612 0.7870 -0.2890
C 2.0741 2.2257 -0.1118
O 1.5988 3.1583 -0.7082
H -2.3086 -1.5037 1.5724
H -1.7676 -2.9526 0.7224
H -2.3016 -1.1805 -0.9045
H -0.5516 -1.4944 -0.9260
H -0.5826 2.0264 -0.6166
H -1.1523 0.9080 -1.8981
H 2.5517 0.2127 -0.5492
H 1.3136 0.4081 0.6790
H 2.8712 2.3718 0.6406

**N#CCCOCOCCF, C6H10FNO2**

Rotational constants (GHz): 2.020, 0.715, 0.565

20
C6H10FNO2
N 2.0040 2.1733 -0.1296
C 1.3125 1.9453 -1.0273
C 0.4369 1.6023 -2.1479
C -0.3256 0.3211 -1.8599
O -1.1810 0.5764 -0.7637
C -1.5904 -0.5971 -0.1077
O -0.5458 -1.2429 0.5434
C -0.0455 -0.5072 1.6509
C 0.9657 -1.3528 2.3624
F 0.3486 -2.4284 2.9797
H 1.0440 1.4859 -3.0449
H -0.2625 2.4203 -2.3126
H 0.3695 -0.4853 -1.6211
H -0.9119 0.0374 -2.7384
H -1.9930 -1.3199 -0.8196
H -2.3597 -0.2769 0.5968
H 0.4334 0.4169 1.3189
H -0.8666 -0.2562 2.3296
H 1.6994 -1.7460 1.6604
H 1.4677 -0.7661 3.1307

**N#CCCOCOCCN, C6H12N2O2**

Rotational constants (GHz): 1.569, 1.151, 0.839

22
C6H12N2O2
N 2.3791 1.9079 -0.3907
C 2.1832 0.9765 0.2655
C 1.9107 -0.1907 1.1020
C 0.7457 0.0666 2.0584
O -0.4545 0.3969 1.3933
C -1.2138 -0.7124 0.9749
O -0.6630 -1.3986 -0.1066
C -1.1394 -1.0239 -1.4018
C -0.5203 0.2350 -1.9709
N -1.0613 1.4382 -1.3494
H 2.8069 -0.4225 1.6787
H 1.6822 -1.0364 0.4572
H 0.9799 0.9099 2.7048
H 0.6013 -0.8215 2.6799
H -1.2748 -1.4286 1.7979
H -2.1967 -0.3145 0.7255
H -2.2262 -0.9103 -1.3675
H -0.8926 -1.8713 -2.0391
H -0.7815 0.2571 -3.0307
H 0.5714 0.1545 -1.9091
H -0.6903 1.5365 -0.4125
H -0.7460 2.2517 -1.8599

**N#CCCOCOCOc1ccccc1, C11H13NO3**

Rotational constants (GHz): 0.705, 0.579, 0.381

28
C11H13NO3
N 1.0225 -2.6535 3.1563
C 1.2095 -1.7239 2.4949
C 1.4449 -0.5710 1.6294
C 1.7716 -1.0121 0.2127
O 1.9665 0.1723 -0.5394
C 1.9500 -0.0520 -1.9149
O 0.6831 -0.4441 -2.3878
C -0.1790 0.6146 -2.6983
O -0.4275 1.4879 -1.6317
C -1.0775 0.9982 -0.5318
C -1.5533 -0.3041 -0.4117
C -2.1880 -0.6894 0.7687
C -2.3493 0.2046 1.8178
C -1.8740 1.5075 1.6812
C -1.2387 1.9047 0.5144
H 0.5497 0.0508 1.6170
H 2.2643 0.0211 2.0344
H 2.6768 -1.6264 0.1934
H 0.9430 -1.5925 -0.1942
H 2.2618 0.8842 -2.3780
H 2.6261 -0.8661 -2.1834
H 0.2560 1.2508 -3.4692
H -1.0991 0.1517 -3.0543
H -1.4122 -1.0234 -1.2033
H -2.5455 -1.7050 0.8646
H -2.8335 -0.1082 2.7310
H -1.9930 2.2159 2.4888
H -0.8552 2.9074 0.3937